Proton affinities of CC(=O)c1ccnc(C=C(NN)c2ccncn2)c1 (computed, isolated molecules, 298.15 K, machine-learned potential, ±3 kJ/mol)

ion formed: atom | proton affinity (kJ/mol)
- CC(=O)c1cc[nH+]c(C=C(NN)c2ccncn2)c1: N | 984.3
- CC(=O)c1ccnc(C=C(NN)c2ccnc[nH+]2)c1: N | 967.8
- CC(=O)c1ccnc(C=C([NH2+]N)c2ccncn2)c1: N | 958.0
- CC(=O)c1ccnc(C=C(N[NH3+])c2ccncn2)c1: N | 953.8
- CC(=O)c1ccnc(C=C(NN)c2cc[nH+]cn2)c1: N | 949.5
- CC(=[OH+])c1ccnc(C=C(NN)c2ccncn2)c1: O | 843.7